# Geometry (calculated, gas phase, Å, at the energy minimum)

## CP(C)CC(=O)OCc1ccc(Cl)cc1, C11H14ClO2P

Rotational constants (GHz): 0.767, 0.273, 0.238

29
CP(C)CC(=O)OCc1ccc(Cl)cc1
C -1.939 2.532 -0.301
P -0.457 2.689 -1.368
C -0.279 0.938 -1.891
C 0.884 2.826 -0.079
C 0.931 1.676 0.870
O 0.209 1.533 1.828
O 1.865 0.773 0.503
C 1.903 -0.435 1.295
C 0.894 -1.427 0.801
C -0.367 -1.521 1.389
C -1.317 -2.406 0.892
C -0.997 -3.196 -0.203
Cl -2.177 -4.297 -0.831
C 0.253 -3.125 -0.803
C 1.192 -2.238 -0.294
H -2.797 2.333 -0.943
H -1.843 1.735 0.436
H -2.119 3.473 0.219
H -1.046 0.733 -2.637
H -0.392 0.230 -1.070
H 0.694 0.787 -2.358
H 1.833 2.929 -0.601
H 0.679 3.737 0.481
H 2.915 -0.808 1.164
H 1.731 -0.180 2.337
H -0.609 -0.884 2.228
H -2.294 -2.483 1.344
H 0.481 -3.754 -1.651
H 2.168 -2.172 -0.757

## CC(=O)C[C@H](O)/C=C/CC(=O)O, C8H12O4

Rotational constants (GHz): 1.399, 0.536, 0.440

24
CC(=O)C[C@H](O)/C=C/CC(=O)O
C -2.381 -0.097 1.095
C -1.519 1.079 0.744
O -1.781 1.799 -0.202
C -0.298 1.343 1.607
C 0.900 1.828 0.790
O 0.632 3.077 0.183
C 1.338 0.819 -0.244
C 1.146 -0.497 -0.172
C 1.561 -1.460 -1.235
C 0.423 -2.363 -1.635
O -0.603 -2.512 -1.023
O 0.694 -3.030 -2.772
H -2.514 -0.175 2.173
H -3.341 -0.019 0.593
H -1.873 -1.002 0.752
H -0.046 0.455 2.186
H -0.569 2.125 2.320
H 1.731 2.013 1.474
H -0.220 2.975 -0.262
H 1.843 1.249 -1.102
H 0.641 -0.936 0.679
H 1.939 -0.951 -2.120
H 2.362 -2.119 -0.888
H -0.067 -3.601 -2.941

## CS(=O)(=O)C/C=C\CS, C5H10O2S2

Rotational constants (GHz): 2.108, 0.693, 0.618

19
CS(=O)(=O)C/C=C\CS
C 1.309 -1.178 1.803
S 0.151 -1.597 0.539
O -0.460 -2.848 0.880
O 0.810 -1.448 -0.729
C -1.106 -0.331 0.661
C -0.565 1.059 0.553
C -0.371 1.736 -0.583
C -0.638 1.250 -1.967
S 0.893 1.162 -2.946
H 0.810 -1.205 2.767
H 2.082 -1.942 1.756
H 1.729 -0.199 1.591
H -1.788 -0.596 -0.147
H -1.616 -0.504 1.607
H -0.299 1.539 1.487
H 0.045 2.733 -0.516
H -1.269 1.961 -2.501
H -1.123 0.279 -1.989
H 1.407 0.131 -2.264